**Computed vibrations (gas phase, harmonic)**

CS(=O)(=O)C(=O)Cc1ccc(C#N)cc1, C10H9NO3S:

Harmonic vibrations (cm^-1): 19, 32, 46, 63, 124, 135, 161, 175, 189, 238, 278, 330, 346, 369, 407, 415, 453, 481, 524, 548, 556, 601, 655, 680, 718, 772, 794, 836, 854, 873, 941, 972, 975, 978, 992, 1042, 1054, 1132, 1174, 1202, 1217, 1220, 1230, 1313, 1323, 1351, 1353, 1369, 1446, 1452, 1458, 1478, 1548, 1614, 1659, 1794, 2282, 3069, 3072, 3134, 3175, 3190, 3191, 3199, 3212, 3214
Zero-point energy: 458.7 kJ/mol
Entropy at 298.15 K (vibrations below 60 cm^-1 counted as 60): 506.1 J/(mol K)
Rotational constants (GHz): 1.395, 0.255, 0.242

C#C/C(=C/C(=O)OC)C1CC1, C9H10O2:

Harmonic vibrations (cm^-1): 37, 70, 98, 119, 149, 160, 185, 257, 262, 308, 368, 369, 428, 608, 638, 658, 659, 732, 748, 752, 796, 845, 885, 918, 934, 950, 1040, 1059, 1062, 1086, 1153, 1186, 1196, 1211, 1222, 1226, 1284, 1345, 1434, 1470, 1478, 1496, 1508, 1508, 1657, 1768, 2158, 3064, 3146, 3152, 3155, 3179, 3213, 3240, 3244, 3256, 3459
Zero-point energy: 440.2 kJ/mol
Entropy at 298.15 K (vibrations below 60 cm^-1 counted as 60): 443.0 J/(mol K)
Rotational constants (GHz): 2.156, 0.613, 0.497

C=C(C)/C=C\C(=C)C(F)F, C8H10F2:

Harmonic vibrations (cm^-1): 33, 54, 67, 157, 176, 219, 247, 278, 320, 394, 434, 473, 533, 590, 649, 720, 742, 772, 782, 812, 898, 918, 955, 981, 999, 1007, 1048, 1068, 1086, 1140, 1243, 1306, 1347, 1374, 1383, 1409, 1435, 1459, 1475, 1492, 1504, 1647, 1685, 1698, 3047, 3106, 3118, 3130, 3144, 3147, 3148, 3165, 3237, 3243
Zero-point energy: 421.6 kJ/mol
Entropy at 298.15 K (vibrations below 60 cm^-1 counted as 60): 425.9 J/(mol K)
Rotational constants (GHz): 2.460, 0.723, 0.710

C=Cc1ccc(C=C)cc1, C10H10:

Harmonic vibrations (cm^-1): 30, 39, 138, 173, 276, 290, 376, 409, 444, 512, 531, 620, 649, 678, 714, 779, 830, 841, 862, 922, 922, 967, 984, 1017, 1018, 1034, 1036, 1061, 1136, 1200, 1238, 1239, 1316, 1323, 1339, 1355, 1439, 1460, 1468, 1551, 1607, 1657, 1676, 1684, 3152, 3152, 3160, 3161, 3170, 3185, 3187, 3201, 3247, 3248
Zero-point energy: 434.9 kJ/mol
Entropy at 298.15 K (vibrations below 60 cm^-1 counted as 60): 390.0 J/(mol K)
Rotational constants (GHz): 4.301, 0.724, 0.619